**Calculated geometry and vibrations of CC#CCSC(=O)Cc1ccncc1, C11H11NOS (gas phase, Å, at the energy minimum)**

Harmonic vibrations (cm^-1): 11, 14, 20, 33, 59, 77, 123, 168, 196, 208, 275, 295, 350, 365, 384, 445, 480, 509, 524, 623, 677, 714, 752, 767, 772, 817, 866, 884, 897, 944, 980, 1004, 1008, 1054, 1057, 1058, 1093, 1109, 1175, 1176, 1206, 1232, 1245, 1267, 1275, 1317, 1373, 1420, 1447, 1466, 1478, 1492, 1492, 1531, 1612, 1645, 1736, 2322, 3051, 3062, 3077, 3121, 3126, 3128, 3129, 3172, 3176, 3192, 3203
Zero-point energy: 508 kJ/mol
Entropy at 298.15 K (vibrations below 60 cm^-1 counted as 60): 515.7 J/(mol K)
Rotational constants (GHz): 1.402, 0.236, 0.223

25
C11H11NOS
C -0.099 -3.360 -4.869
C 0.337 -2.372 -3.888
C 0.702 -1.555 -3.080
C 1.110 -0.560 -2.100
S -0.373 0.145 -1.321
C 0.426 1.308 -0.263
O 1.622 1.473 -0.236
C -0.536 2.058 0.641
C -0.480 1.491 2.036
C 0.651 1.652 2.832
C 0.659 1.096 4.104
N -0.360 0.406 4.625
C -1.435 0.252 3.851
C -1.543 0.768 2.564
H 0.514 -3.306 -5.767
H -1.135 -3.184 -5.153
H -0.023 -4.367 -4.463
H 1.665 0.255 -2.560
H 1.728 -0.993 -1.317
H -1.550 1.994 0.248
H -0.222 3.101 0.643
H 1.512 2.191 2.463
H 1.527 1.212 4.740
H -2.254 -0.311 4.280
H -2.444 0.606 1.989